Computed positions (nm), a relaxed molecule. Atoms in no particular order

{"atoms": ["C", "C", "H", "H", "H", "H", "C", "F", "H", "O", "C", "C", "O", "H", "N", "F", "F", "O"],
 "positions": [[0.0, 0.0384, 0.0091], [-0.0448, 0.1695, -0.0501], [-0.1104, -0.4079, 0.1112], [0.0039, 0.0899, 0.1901], [-0.0622, 0.158, -0.1566], [0.1324, -0.1797, 0.0289], [-0.0684, -0.2509, 0.0193], [0.0764, 0.3084, 0.0977], [0.0815, -0.2388, -0.1312], [-0.1811, -0.2107, 0.0174], [0.0574, 0.2788, -0.0316], [0.0512, -0.1826, -0.0432], [0.0175, -0.0532, -0.0886], [-0.137, 0.2022, -0.0025], [0.0205, 0.0098, 0.1303], [0.0178, 0.3909, -0.0925], [0.1762, 0.2451, -0.0824], [-0.0306, -0.3673, 0.0751]]}

SMILES: N=C(CC(F)(F)F)OCC(=O)O